Electron affinities of radicals, calculated (isolated molecules, 298.15 K, ±0.4 kcal/mol):

radical: anion, electron affinity (kcal/mol)
- [O]N=CCF: [O-]N=CCF, 44.2
- C=CC=C[CH]C=O: C=CC=C[CH-]C=O, 48.7
- C=Cc1coc(C[O])n1: C=Cc1coc(C[O-])n1, 53.5
- C=C(C)COB([O])O: C=C(C)COB([O-])O, 77.8